**Computed isomers of C7H12N2O2 (isolated molecules, 298.15 K, ±0.02 eV)**

| isomer | enthalpy above the lowest of these (eV) |
| --- | --- |
| CC(C)COC(=O)NCC#N | 0.552 |
| CCO[C@@H](C)Cc1conn1 | 2.885 |
| NC(=O)[C@@H]1C[C@@H](N)CCC1=O | 0.000 |